Tautomeric equilibria (calculated, gas phase, 298.15 K, ±1.5 kJ/mol)

tautomer A	tautomer B	ΔH (A to B) (kJ/mol)	ΔG (A to B) (kJ/mol)
COC(O)=C1C2C=CC=CC12	COC(=O)C1C2C=CC=CC21	-168	-165
OC(O)=C1C2C=CC=CC12	O=C(O)C1C2C=CC=CC21	-170	-165
OC=C1C2C=CC=CC12	O=CC1C2C=CC=CC12	-98	-95
CC(O)=C1C=CC=C1	CC(=O)C1C=CC=C1	-2	-4
C=C(O)C1=CCC=C1	CC(=O)C1C=CC=C1	-30	-32
CC(=O)C1=CC=CC1	CC(=O)C1C=CC=C1	24	24
C=C(O)C1C=CC=C1	CC(=O)C1C=CC=C1	-50	-51